# Calculated tautomeric equilibria (gas phase, 298.15 K, from a machine-learned potential, ±0.4 kcal/mol)

tautomer A: tautomer B, ΔH (A to B) (kcal/mol), ΔG (A to B) (kcal/mol)
OCCC=C(O)Br: O=C(Br)CCCO, -17.2, -18.0
OC(Br)=CCF: O=C(Br)CCF, -19.0, -18.8
OC(Br)=CF: O=C(Br)CF, -19.3, -19.6
O=CC(O)Br: O=C(Br)CO, -6.1, -7.1
OC=C(O)Br: O=C(Br)CO, -17.3, -18.0
[O-][N+](O)=C=C(O)Br: O=C(Br)C[N+](=O)[O-], -53.0, -52.3
O=C(Br)C=[N+]([O-])O: O=C(Br)C[N+](=O)[O-], -5.4, -6.7
O=[N+]([O-])C=C(O)Br: O=C(Br)C[N+](=O)[O-], -7.7, -9.1
OC(Br)=C[SiH3]: O=C(Br)C[SiH3], -18.4, -17.9
C#CC=CC(=O)C(C)O: C#CCCC(=O)C(C)=O, -7.7, -8.6
C#CCC=C(O)C(=C)O: C#CCCC(=O)C(C)=O, -17.8, -19.2
C#CC=CC(O)=C(C)O: C#CCCC(=O)C(C)=O, -10.4, -11.7
C#CCC=C(O)C(C)=O: C#CCCC(=O)C(C)=O, -2.6, -3.4
C=CC=CC(=O)C(C)O: C=CCCC(=O)C(C)=O, -4.1, -5.3
C=CC=CC(O)C(=C)O: C=CCCC(=O)C(C)=O, -19.5, -20.6
C=CC=CC(O)C(C)=O: C=CCCC(=O)C(C)=O, -6.0, -6.6
CC=CCC(=O)C(C)=O: C=CCCC(=O)C(C)=O, 1.7, 1.7
CC(=O)C(O)=CBr: CC(=O)C(=O)CBr, -4.0, -4.7
C=C(O)C(O)=CBr: CC(=O)C(=O)CBr, -14.4, -15.5
C=C(O)C(=O)CBr: CC(=O)C(=O)CBr, -5.1, -6.2
CC(C)=CC(O)=C(C)O: CC(=O)C(=O)CC(C)C, -15.1, -15.9
C=C(C)CC(O)=C(C)O: CC(=O)C(=O)CC(C)C, -17.4, -17.9
C=C(C)CC(=O)C(C)O: CC(=O)C(=O)CC(C)C, -10.0, -10.6
C=C(C)CC(O)C(C)=O: CC(=O)C(=O)CC(C)C, -9.6, -10.2
CC(=O)C(O)=CC(F)F: CC(=O)C(=O)CC(F)F, -2.9, -3.5
C=C(O)C(O)=CC(F)F: CC(=O)C(=O)CC(F)F, -17.5, -18.7
C=C(O)C(=O)CC(F)F: CC(=O)C(=O)CC(F)F, -4.6, -5.7